Computed heats of reaction (gas phase, 298.15 K, from a machine-learned potential, ±0.7 kcal/mol):

{"reaction": "CC=NCCO -> CC=NCC=O + [H][H]", "heat_of_reaction_kcal_per_mol": 19.9, "delta_g_kcal_per_mol": 10.7}
{"reaction": "O=C(NCc1ccccc1)OCBr + ClCl -> O=C(NC(Cl)c1ccccc1)OCBr + Cl", "heat_of_reaction_kcal_per_mol": -28.3, "delta_g_kcal_per_mol": -27.6}
{"reaction": "C#Cc1nc(C)cs1 + O[N+](=O)[O-] -> C#Cc1nc(C)c([N+](=O)[O-])s1 + O", "heat_of_reaction_kcal_per_mol": -24.0, "delta_g_kcal_per_mol": -22.7}
{"reaction": "COS(=O)(=O)c1cccc(CF)c1 + ClCl -> COS(=O)(=O)c1cccc(C(F)Cl)c1 + Cl", "heat_of_reaction_kcal_per_mol": -30.1, "delta_g_kcal_per_mol": -29.1}
{"reaction": "C=CCNCC1CC1 + Cl -> CC(Cl)CNCC1CC1", "heat_of_reaction_kcal_per_mol": -17.9, "delta_g_kcal_per_mol": -6.6}
{"reaction": "N#Cc1cccc(C#N)c1 + ClCl -> N#Cc1cccc(C#N)c1Cl + Cl", "heat_of_reaction_kcal_per_mol": -25.5, "delta_g_kcal_per_mol": -24.9}
{"reaction": "COCC#CC(=O)OC + ClCl -> COC(=O)C#CC(Cl)OC + Cl", "heat_of_reaction_kcal_per_mol": -29.4, "delta_g_kcal_per_mol": -28.8}